## Calculated acidities (isolated molecules, 298.15 K, ±0.6 kcal/mol)

### CC(C)(NO)N1CCC1

| ion formed | atom | deprotonation enthalpy (kcal/mol) |
| --- | --- | --- |
| CC(C)(N[O-])N1CCC1 | O | 373.0 |
| CC(C)([N-]O)N1CCC1 | N | 381.5 |

### CC(C)(NS(=O)(=O)C1CCCN1)c1ncnc(NC(F)(F)F)n1

| ion formed | atom | deprotonation enthalpy (kcal/mol) |
| --- | --- | --- |
| CC(C)(NS(=O)(=O)C1CCCN1)c1ncnc([N-]C(F)(F)F)n1 | N | 321.0 |
| CC(C)([N-]S(=O)(=O)C1CCCN1)c1ncnc(NC(F)(F)F)n1 | N | 337.2 |
| CC(C)(NS(=O)(=O)[C-]1CCCN1)c1ncnc(NC(F)(F)F)n1 | C | 369.0 |

### CC(C)(S)C12NCNC13CCNC3CN2

| ion formed | atom | deprotonation enthalpy (kcal/mol) |
| --- | --- | --- |
| CC(C)([S-])C12NCNC13CCNC3CN2 | S | 336.5 |
| CC(C)(S)C12[N-]CC3NCCC31NCN2 | N | 370.9 |